Bond strengths of NC(=O)NB(O)O, calculated (isolated molecules, 298.15 K, ±1.8 kJ/mol)

bond  radicals formed                       bond dissociation enthalpy (kJ/mol)
C-N   amino radical, [NH2] + O=[C]NB(O)O    420.6
C-N   N[C]=O + [NH]B(O)O                    467.5
B-N   [NH]C(N)=O + O[B]O                    571.0
B-O   NC(=O)N[B]O + hydroxyl radical, [OH]  631.8
N-H   [NH]C(=O)NB(O)O + hydrogen atom, [H]  461.4
N-H   NC(=O)[N]B(O)O + hydrogen atom, [H]   486.4
O-H   NC(=O)NB([O])O + hydrogen atom, [H]   512.6